**Proton affinities of C=CC1CCCC(CC)N1, computed (isolated molecules, 298.15 K, machine-learned potential, ±2 kJ/mol)**

ion formed	atom	proton affinity (kJ/mol)
C=CC1CCCC(CC)[NH2+]1	N	971